Bond dissociation enthalpies of COC1CN(c2ccccc2)CCO1 (calculated, isolated molecules, 298.15 K, from a machine-learned potential, ±0.03 eV)

| bond | radicals formed | bond dissociation enthalpy (eV) |
| --- | --- | --- |
| C-O | [CH3] + [O]C1CN(c2ccccc2)CCO1 | 3.660 |
| C-O | C[O] + [CH]1CN(c2ccccc2)CCO1 | 3.921 |
| C-H | COC1CN(c2ccccc2)[CH]CO1 + [H] | 3.950 |
| C-H | COC1[CH]N(c2ccccc2)CCO1 + [H] | 4.022 |
| C-N | COC1C[N]CCO1 + [c]1ccccc1 | 4.128 |
| C-H | CO[C]1CN(c2ccccc2)CCO1 + [H] | 4.146 |
| C-H | [CH2]OC1CN(c2ccccc2)CCO1 + [H] | 4.208 |
| C-H | COC1CN(c2ccccc2)C[CH]O1 + [H] | 4.220 |
| C-H | COC1CN(c2[c]cccc2)CCO1 + [H] | 4.829 |
| C-H | COC1CN(c2c[c]ccc2)CCO1 + [H] | 4.861 |
| C-H | COC1CN(c2cc[c]cc2)CCO1 + [H] | 4.919 |